A molecule relaxed and distorted: calculated positions (Å); atoms in the order of the SMILES, hydrogens last

O=C(O)/C=N/CS

0.59 eV higher:
atom x y z
O1 0.40 1.95 -2.57
C2 0.67 1.43 -1.44
O3 1.67 1.84 -0.68
C4 -0.10 0.30 -0.95
N5 0.23 -0.24 0.18
C6 -0.50 -1.30 0.73
S7 -1.46 -0.89 2.19
H8 1.61 1.30 0.14
H9 -0.85 -0.04 -1.51
H10 -1.28 -1.70 0.04
H11 0.14 -2.13 0.99
H12 -0.42 -0.63 2.91

Relaxed:
atom x y z
O1 0.44 1.95 -2.52
C2 0.69 1.44 -1.46
O3 1.68 1.84 -0.66
C4 -0.11 0.29 -0.92
N5 0.23 -0.21 0.19
C6 -0.55 -1.31 0.71
S7 -1.49 -0.82 2.17
H8 1.66 1.27 0.12
H9 -0.94 -0.05 -1.54
H10 -1.30 -1.67 -0.01
H11 0.12 -2.13 0.96
H12 -0.43 -0.60 2.95